## Conformers of N#C[C@@](N)(CCF)C1CC1 (calculated, isolated molecules, atoms numbered as in the SMILES, hydrogens last, ±0.1 kcal/mol)

conformer,shape,relative energy (kcal/mol)
1,C2-C3-N4-H11 48°; C2-C3-C5-C6 -80°; C3-C5-C6-F7 54°; C2-C3-C8-C9 -36°,0.00
2,C2-C3-N4-H11 54°; C2-C3-C5-C6 177°; C3-C5-C6-F7 174°; C2-C3-C8-C9 -38°,0.07
3,C2-C3-N4-H11 178°; C2-C3-C5-C6 -59°; C3-C5-C6-F7 179°; C2-C3-C8-C9 40°,0.88
4,C2-C3-N4-H11 -51°; C2-C3-C5-C6 178°; C3-C5-C6-F7 175°; C2-C3-C8-C9 155°,1.31
5,C2-C3-N4-H11 158°; C2-C3-C5-C6 -70°; C3-C5-C6-F7 -83°; C2-C3-C8-C9 -33°,1.37